## Computed bond dissociation enthalpies (gas phase, 298.15 K, machine-learned potential, ±0.5 kcal/mol)

### C#CC(N)C(=O)NCCC

bond	radicals formed	bond dissociation enthalpy (kcal/mol)
C-H	[C]#CC(N)C(=O)NCCC + [H]	133.1
C-C	[C]#C + CCCNC(=O)[CH]N	110.0
N-H	C#CC(N)C(=O)[N]CCC + [H]	108.1
C-H	C#CC(N)C(=O)NCC[CH2] + [H]	101.7
N-H	C#CC([NH])C(=O)NCCC + [H]	100.9
C-H	C#CC(N)C(=O)NC[CH]C + [H]	100.1
C-N	C#CC(N)[C]=O + CCC[NH]	99.3
C-N	C#CC(N)C([NH])=O + [CH2]CC	98.3
C-H	C#CC(N)C(=O)N[CH]CC + [H]	93.6
C-C	C#CC(N)C(=O)NC[CH2] + [CH3]	90.5
C-C	C#CC(N)C(=O)N[CH2] + [CH2]C	83.0
C-H	C#C[C](N)C(=O)NCCC + [H]	71.8
C-N	C#C[CH]C(=O)NCCC + [NH2]	71.0
C-C	C#C[CH]N + CCCN[C]=O	69.4

### C#CC(N)C(=O)NCCC=C

bond	radicals formed	bond dissociation enthalpy (kcal/mol)
C-H	[C]#CC(N)C(=O)NCCC=C + [H]	133.2
C-H	[CH]=CCCNC(=O)C(N)C#C + [H]	111.1
N-H	C#CC(N)C(=O)[N]CCC=C + [H]	109.3
C-H	C#CC(N)C(=O)NCC[C]=C + [H]	107.1
C-C	[C]#C + C=CCCNC(=O)[CH]N	105.1
C-C	C#CC(N)C(=O)NC[CH2] + [CH]=C	101.2
N-H	C#CC([NH])C(=O)NCCC=C + [H]	101.0
C-N	C#CC(N)[C]=O + C=CCC[NH]	99.4
C-N	C#CC(N)C([NH])=O + [CH2]CC=C	98.5
C-H	C#CC(N)C(=O)N[CH]CC=C + [H]	93.9
C-H	C#CC(N)C(=O)NC[CH]C=C + [H]	87.2
C-H	C#C[C](N)C(=O)NCCC=C + [H]	71.3
C-N	C#C[CH]C(=O)NCCC=C + [NH2]	70.4
C-C	C#C[CH]N + C=CCCN[C]=O	69.0
C-C	C#CC(N)C(=O)N[CH2] + [CH2]C=C	68.9

### C#CC(N)C(=O)NCCO

bond	radicals formed	bond dissociation enthalpy (kcal/mol)
C-H	[C]#CC(N)C(=O)NCCO + [H]	133.8
N-H	C#CC(N)C(=O)[N]CCO + [H]	110.1
C-C	[C]#C + N[CH]C(=O)NCCO	108.9
O-H	C#CC(N)C(=O)NCC[O] + [H]	106.0
N-H	C#CC([NH])C(=O)NCCO + [H]	101.5
C-N	C#CC(N)C([NH])=O + [CH2]CO	99.9
C-N	C#CC(N)[C]=O + [NH]CCO	99.2
C-O	C#CC(N)C(=O)NC[CH2] + [OH]	96.5
C-H	C#CC(N)C(=O)N[CH]CO + [H]	93.3
C-H	C#CC(N)C(=O)NC[CH]O + [H]	92.6
C-C	C#CC(N)C(=O)N[CH2] + [CH2]O	82.1
C-H	C#C[C](N)C(=O)NCCO + [H]	71.2
C-N	C#C[CH]C(=O)NCCO + [NH2]	70.8
C-C	C#C[CH]N + O=[C]NCCO	70.1

### C#CC(N)C(=O)NCCc1ccccc1

bond	radicals formed	bond dissociation enthalpy (kcal/mol)
C-H	[C]#CC(N)C(=O)NCCc1ccccc1 + [H]	133.1
C-H	C#CC(N)C(=O)NCCc1cc[c]cc1 + [H]	112.9
C-H	C#CC(N)C(=O)NCCc1c[c]ccc1 + [H]	112.5
C-H	C#CC(N)C(=O)NCCc1[c]cccc1 + [H]	112.3
N-H	C#CC(N)C(=O)[N]CCc1ccccc1 + [H]	111.3
C-C	[C]#C + N[CH]C(=O)NCCc1ccccc1	105.5
C-C	C#CC(N)C(=O)NC[CH2] + [c]1ccccc1	105.2
N-H	C#CC([NH])C(=O)NCCc1ccccc1 + [H]	101.0
C-N	C#CC(N)[C]=O + [NH]CCc1ccccc1	100.9
C-N	C#CC(N)C([NH])=O + [CH2]Cc1ccccc1	100.3
C-H	C#CC(N)C(=O)N[CH]Cc1ccccc1 + [H]	93.5
C-H	C#CC(N)C(=O)NC[CH]c1ccccc1 + [H]	91.4
C-C	C#CC(N)C(=O)N[CH2] + [CH2]c1ccccc1	73.1
C-H	C#C[C](N)C(=O)NCCc1ccccc1 + [H]	71.9
C-N	C#C[CH]C(=O)NCCc1ccccc1 + [NH2]	71.2
C-C	C#C[CH]N + O=[C]NCCc1ccccc1	70.2